Bond strengths, computed (isolated molecules, 298.15 K, machine-learned potential, ±0.5 kcal/mol)

C#CC1CCCC1C#N:

bond: radicals formed; bond dissociation enthalpy (kcal/mol)
- C-H: [C]#CC1CCCC1C#N + [H] (hydrogen atom); 133.0
- C-C: [C]#C + N#CC1[CH]CCC1; 121.4
- C-C: C#CC1[CH]CCC1 + [C]#N; 117.7
- C-H: C#CC1[CH]CCC1C#N + [H] (hydrogen atom); 97.5
- C-H: C#CC1CC[CH]C1C#N + [H] (hydrogen atom); 97.4
- C-H: C#CC1C[CH]CC1C#N + [H] (hydrogen atom); 96.6
- C-H: C#CC1CCC[C]1C#N + [H] (hydrogen atom); 89.2
- C-H: C#C[C]1CCCC1C#N + [H] (hydrogen atom); 85.8

O=C1CCCN1CO:

- O-H: [O]CN1CCCC1=O + [H] (hydrogen atom); 106.9
- C-H: O=C1C[CH]CN1CO + [H] (hydrogen atom); 98.4
- C-N: O=C1CCC[N]1 + [CH2]O; 96.2
- C-H: O=C1[CH]CCN1CO + [H] (hydrogen atom); 94.9
- C-H: O=C1CC[CH]N1CO + [H] (hydrogen atom); 93.6
- C-O: [CH2]N1CCCC1=O + [OH] (hydroxyl radical); 91.3
- C-H: O=C1CCCN1[CH]O + [H] (hydrogen atom); 91.2

C=CCN(C)C(=O)CO:

- C-H: [CH]=CCN(C)C(=O)CO + [H] (hydrogen atom); 111.5
- O-H: C=CCN(C)C(=O)C[O] + [H] (hydrogen atom); 109.4
- C-H: C=[C]CN(C)C(=O)CO + [H] (hydrogen atom); 109.1
- C-N: C=CC[N]C + O=[C]CO; 95.0
- C-H: [CH2]N(CC=C)C(=O)CO + [H] (hydrogen atom); 93.6
- C-C: [CH]=C (vinyl radical) + [CH2]N(C)C(=O)CO; 93.4
- C-O: [CH2]C(=O)N(C)CC=C + [OH] (hydroxyl radical); 93.4
- C-N: C=CC[N]C(=O)CO + [CH3] (methyl radical); 91.6
- C-H: C=CCN(C)C(=O)[CH]O + [H] (hydrogen atom); 85.2
- C-C: C=CCN(C)[C]=O + [CH2]O; 85.1
- C-H: C=C[CH]N(C)C(=O)CO + [H] (hydrogen atom); 83.2
- C-N: [CH2]C=C (allyl radical) + C[N]C(=O)CO; 77.1